## Conformers (calculated, isolated molecules, atoms numbered as in the SMILES, hydrogens last, from a machine-learned potential, ±0.004 eV)

### CS(=O)(=O)[C@@H]1CC[C@H](C(F)F)C1=O

conformer  shape                                 ΔE (eV)
1          C1-S2-C5-C6 -173°; C7-C8-C9-F10 172°  0.000
2          C1-S2-C5-C6 -178°; C7-C8-C9-F10 63°   0.044
3          C1-S2-C5-C6 -177°; C7-C8-C9-F10 -48°  0.066
4          C1-S2-C5-C6 79°; C7-C8-C9-F10 64°     0.118
5          C1-S2-C5-C6 90°; C7-C8-C9-F10 64°     0.147

### CSCO[SiH2][SiH3]

conformer  shape                                                      ΔE (eV)
1          C1-S2-C3-O4 -66°; S2-C3-O4-Si5 -64°; C3-O4-Si5-Si6 71°     0.000
2          C1-S2-C3-O4 -66°; S2-C3-O4-Si5 -179°; C3-O4-Si5-Si6 -179°  0.116
3          C1-S2-C3-O4 -67°; S2-C3-O4-Si5 140°; C3-O4-Si5-Si6 -62°    0.126
4          C1-S2-C3-O4 -66°; S2-C3-O4-Si5 -176°; C3-O4-Si5-Si6 -65°   0.138
5          C1-S2-C3-O4 65°; S2-C3-O4-Si5 159°; C3-O4-Si5-Si6 -64°     0.140